Molecules relaxed and distorted, calculated positions (Å). Atoms in the order of the SMILES, hydrogens last

OCC/C=N\CC1CC1:

Relaxed:
Positions:
O1 -0.628 -1.619 -1.389
C2 -2.003 -1.308 -1.265
C3 -2.260 -0.282 -0.165
C4 -1.607 1.021 -0.536
N5 -0.543 1.561 -0.099
C6 0.232 0.950 0.972
C7 1.692 0.961 0.616
C8 2.296 -0.234 -0.069
C9 2.626 0.063 1.370
H10 -0.157 -0.809 -1.608
H11 -2.502 -2.245 -1.026
H12 -2.408 -0.945 -2.215
H13 -1.904 -0.673 0.785
H14 -3.337 -0.118 -0.082
H15 -2.106 1.558 -1.345
H16 -0.066 -0.074 1.213
H17 0.074 1.565 1.862
H18 2.074 1.928 0.322
H19 3.063 -0.064 -0.807
H20 1.653 -1.082 -0.257
H21 3.613 0.433 1.602
H22 2.198 -0.585 2.121

1.368 eV higher:
Positions:
O1 -0.591 -1.648 -1.384
C2 -2.054 -1.368 -1.310
C3 -2.185 -0.293 -0.204
C4 -1.544 0.962 -0.517
N5 -0.479 1.536 -0.126
C6 0.310 0.937 0.999
C7 1.791 1.004 0.654
C8 2.352 -0.301 -0.061
C9 2.551 0.051 1.386
H10 -0.170 -0.853 -1.677
H11 -2.482 -2.279 -0.968
H12 -2.457 -0.872 -2.248
H13 -1.928 -0.632 0.814
H14 -3.319 -0.075 0.024
H15 -2.068 1.522 -1.381
H16 -0.142 -0.052 1.257
H17 0.058 1.574 1.935
H18 2.145 1.925 0.292
H19 3.055 -0.055 -0.802
H20 1.612 -1.131 -0.292
H21 3.499 0.388 1.715
H22 2.190 -0.591 2.084

C=C[C@H](O)O/C=C/c1ccc(F)cc1:

6.321 eV higher:
Positions:
C1 -2.913 -3.939 2.012
C2 -1.613 -3.272 1.921
C3 -1.747 -1.712 1.472
O4 -2.760 -1.711 0.662
O5 -0.328 -1.723 0.815
C6 -0.224 -0.485 0.207
C7 1.022 -0.137 -0.141
C8 1.384 1.079 -0.961
C9 0.392 1.995 -1.173
C10 0.718 3.244 -1.746
C11 2.023 3.564 -1.636
F12 2.493 4.739 -2.253
C13 2.971 2.748 -1.491
C14 2.669 1.494 -0.877
H15 -3.775 -3.748 1.597
H16 -2.715 -4.930 2.512
H17 -0.703 -3.689 2.495
H18 -1.765 -1.037 2.236
H19 -2.675 -2.325 -0.048
H20 -0.975 0.215 0.169
H21 1.740 -0.737 -0.430
H22 -0.589 1.835 -1.293
H23 -0.144 3.923 -1.883
H24 4.245 2.960 -1.428
H25 3.656 0.683 -0.485

Relaxed:
Positions:
C1 -2.796 -3.968 2.051
C2 -1.713 -3.197 2.017
C3 -1.701 -1.819 1.427
O4 -2.787 -1.549 0.597
O5 -0.469 -1.707 0.734
C6 -0.201 -0.451 0.270
C7 0.994 -0.150 -0.240
C8 1.349 1.157 -0.798
C9 0.389 2.068 -1.256
C10 0.756 3.306 -1.763
C11 2.101 3.625 -1.827
F12 2.462 4.819 -2.331
C13 3.083 2.750 -1.404
C14 2.696 1.518 -0.893
H15 -3.741 -3.624 1.656
H16 -2.761 -4.955 2.487
H17 -0.770 -3.531 2.429
H18 -1.742 -1.053 2.205
H19 -2.827 -2.250 -0.062
H20 -1.021 0.254 0.330
H21 1.760 -0.916 -0.232
H22 -0.659 1.802 -1.238
H23 0.022 4.011 -2.125
H24 4.123 3.034 -1.479
H25 3.453 0.823 -0.557

N#Cc1ccc([C@H](Cl)CCN)cc1:

Relaxed:
Positions:
N1 0.130 -5.279 -1.154
C2 -0.006 -4.196 -0.767
C3 -0.173 -2.853 -0.291
C4 0.865 -2.226 0.399
C5 0.697 -0.926 0.857
C6 -0.498 -0.245 0.634
C7 -0.621 1.184 1.081
Cl8 -2.151 1.429 1.998
C9 -0.588 2.170 -0.082
C10 0.701 2.076 -0.884
N11 1.857 2.301 -0.017
C12 -1.532 -0.881 -0.056
C13 -1.376 -2.178 -0.517
H14 1.788 -2.757 0.573
H15 1.500 -0.429 1.381
H16 0.177 1.412 1.779
H17 -1.442 1.982 -0.735
H18 -0.705 3.178 0.321
H19 0.794 1.076 -1.309
H20 0.639 2.778 -1.722
H21 1.869 3.263 0.303
H22 2.716 2.160 -0.532
H23 -2.467 -0.363 -0.213
H24 -2.175 -2.674 -1.047

1.044 eV higher:
Positions:
N1 0.130 -5.279 -1.154
C2 -0.006 -4.196 -0.767
C3 -0.173 -2.853 -0.291
C4 0.865 -2.226 0.399
C5 0.697 -0.926 0.857
C6 -0.498 -0.245 0.634
C7 -0.621 1.184 1.081
Cl8 -2.151 1.429 1.998
C9 -0.588 2.170 -0.082
C10 0.701 2.076 -0.884
N11 1.857 2.301 -0.017
C12 -1.532 -0.881 -0.056
C13 -1.376 -2.178 -0.517
H14 1.788 -2.757 0.573
H15 1.500 -0.429 1.381
H16 0.177 1.412 1.779
H17 -1.442 1.982 -0.735
H18 -0.705 3.178 0.321
H19 0.794 1.076 -1.309
H20 0.639 2.778 -1.722
H21 1.869 3.263 0.303
H22 2.716 2.160 -0.532
H23 -2.748 -0.208 -0.261
H24 -2.175 -2.674 -1.047

C[C@H](OS(C)(=O)=O)[C@@H]1CO1:

Relaxed:
Positions:
C1 1.175 -0.151 1.993
C2 0.477 0.070 0.672
O3 -0.626 -0.874 0.602
S4 -2.102 -0.346 0.365
C5 -2.225 -0.325 -1.387
O6 -2.946 -1.365 0.876
O7 -2.194 0.993 0.847
C8 1.370 -0.191 -0.500
C9 2.078 0.913 -1.141
O10 0.922 0.333 -1.751
H11 1.523 -1.180 2.069
H12 2.030 0.518 2.079
H13 0.488 0.044 2.812
H14 0.070 1.077 0.605
H15 -2.087 -1.339 -1.749
H16 -1.464 0.340 -1.784
H17 -3.223 0.035 -1.622
H18 1.789 -1.190 -0.561
H19 3.010 0.720 -1.655
H20 1.935 1.919 -0.769

1.233 eV higher:
Positions:
C1 1.173 -0.150 1.998
C2 0.447 -0.001 0.578
O3 -0.578 -0.865 0.583
S4 -2.073 -0.350 0.299
C5 -2.212 -0.349 -1.405
O6 -2.882 -1.307 0.862
O7 -2.270 0.998 0.793
C8 1.358 -0.178 -0.486
C9 2.031 0.961 -1.149
O10 0.861 0.380 -1.800
H11 1.526 -1.149 2.125
H12 1.992 0.475 2.031
H13 0.503 -0.011 2.812
H14 0.041 1.084 0.531
H15 -2.055 -1.365 -1.734
H16 -1.516 0.293 -1.781
H17 -3.192 0.028 -1.646
H18 1.827 -1.220 -0.465
H19 3.014 0.725 -1.656
H20 1.981 1.918 -0.818

N#CC[C@H](O)C(=O)CO:

Relaxed:
Positions:
N1 -1.782 2.041 -1.437
C2 -0.992 1.886 -0.608
C3 -0.013 1.640 0.448
C4 -0.131 0.237 1.063
O5 0.586 0.234 2.261
C6 0.397 -0.860 0.146
O7 1.314 -1.554 0.533
C8 -0.220 -1.105 -1.206
O9 0.346 -2.221 -1.828
H10 0.994 1.802 0.064
H11 -0.179 2.353 1.253
H12 -1.189 0.027 1.253
H13 1.218 -0.496 2.198
H14 -1.299 -1.237 -1.077
H15 -0.090 -0.210 -1.822
H16 1.042 -2.540 -1.241

3.359 eV higher:
Positions:
N1 -2.019 2.088 -1.687
C2 -0.992 1.886 -0.608
C3 -0.013 1.640 0.448
C4 -0.131 0.237 1.063
O5 0.586 0.234 2.261
C6 0.397 -0.860 0.146
O7 1.314 -1.554 0.533
C8 -0.220 -1.105 -1.206
O9 0.346 -2.221 -1.828
H10 0.994 1.802 0.064
H11 -0.179 2.353 1.253
H12 -1.189 0.027 1.253
H13 1.218 -0.496 2.198
H14 -1.299 -1.237 -1.077
H15 -0.090 -0.210 -1.822
H16 1.042 -2.540 -1.241

NC(=O)/C=C\[C@H](C=O)[C@@H]1CO1:

Relaxed:
Positions:
N1 -0.374 -3.418 0.129
C2 -0.386 -2.057 0.127
O3 -1.336 -1.425 0.559
C4 0.853 -1.444 -0.417
C5 0.999 -0.151 -0.728
C6 -0.020 0.933 -0.576
C7 0.025 1.903 -1.737
O8 0.767 1.800 -2.684
C9 0.207 1.722 0.700
C10 -0.599 1.474 1.890
O11 -0.845 2.617 1.053
H12 -1.217 -3.890 0.403
H13 0.341 -3.936 -0.344
H14 1.687 -2.111 -0.594
H15 1.949 0.161 -1.145
H16 -1.029 0.523 -0.516
H17 -0.679 2.747 -1.652
H18 1.202 2.138 0.823
H19 -0.193 1.713 2.863
H20 -1.353 0.700 1.844

0.356 eV higher:
Positions:
N1 -0.367 -3.468 0.146
C2 -0.361 -2.030 0.131
O3 -1.323 -1.441 0.593
C4 0.849 -1.427 -0.405
C5 1.018 -0.144 -0.730
C6 -0.017 0.921 -0.582
C7 0.030 1.874 -1.737
O8 0.770 1.781 -2.693
C9 0.201 1.696 0.713
C10 -0.625 1.461 1.845
O11 -0.880 2.574 1.025
H12 -1.180 -3.885 0.421
H13 0.365 -3.937 -0.329
H14 1.694 -2.086 -0.584
H15 1.935 0.178 -1.162
H16 -0.998 0.560 -0.514
H17 -0.671 2.728 -1.646
H18 1.223 2.115 0.835
H19 -0.226 1.723 2.854
H20 -1.379 0.711 1.845

C=C(C)C/C(=N/CN)OC:

Relaxed:
Positions:
C1 -0.280 0.369 -3.051
C2 -0.043 0.723 -1.787
C3 -0.706 1.903 -1.143
C4 0.953 -0.032 -0.937
C5 0.418 -0.385 0.424
N6 0.797 0.257 1.449
C7 0.201 -0.105 2.733
N8 0.781 0.610 3.847
O9 -0.536 -1.351 0.538
C10 -0.757 -2.243 -0.551
H11 -0.963 0.933 -3.673
H12 0.209 -0.486 -3.497
H13 0.039 2.596 -0.750
H14 -1.315 1.589 -0.293
H15 -1.342 2.428 -1.852
H16 1.816 0.607 -0.746
H17 1.298 -0.917 -1.471
H18 0.314 -1.176 2.909
H19 -0.870 0.101 2.707
H20 1.774 0.419 3.885
H21 0.694 1.605 3.686
H22 -1.058 -1.710 -1.449
H23 0.134 -2.839 -0.751
H24 -1.559 -2.899 -0.230

0.337 eV higher:
Positions:
C1 -0.271 0.378 -3.039
C2 -0.060 0.715 -1.720
C3 -0.721 1.881 -1.152
C4 0.978 -0.002 -0.893
C5 0.415 -0.402 0.420
N6 0.796 0.244 1.438
C7 0.212 -0.105 2.730
N8 0.797 0.607 3.842
O9 -0.542 -1.366 0.534
C10 -0.808 -2.264 -0.586
H11 -0.929 0.910 -3.701
H12 0.226 -0.493 -3.506
H13 0.063 2.577 -0.744
H14 -1.324 1.621 -0.289
H15 -1.366 2.383 -1.866
H16 1.837 0.608 -0.715
H17 1.296 -0.910 -1.465
H18 0.300 -1.189 2.901
H19 -0.851 0.122 2.682
H20 1.755 0.438 3.839
H21 0.685 1.624 3.651
H22 -1.063 -1.689 -1.475
H23 0.118 -2.794 -0.741
H24 -1.568 -2.912 -0.216